**Computed proton affinities (gas phase, 298.15 K, ±0.5 kcal/mol)**

**Nc1cncc(C=O)c1**

ion formed,atom,proton affinity (kcal/mol)
Nc1c[nH+]cc(C=O)c1,N,221.5
Nc1cncc(C=[OH+])c1,O,198.9
[NH3+]c1cncc(C=O)c1,N,198.6

**Nc1cncc(F)c1**

ion formed,atom,proton affinity (kcal/mol)
Nc1c[nH+]cc(F)c1,N,222.1
[NH3+]c1cncc(F)c1,N,198.8

**Nc1cncc(N)c1**

ion formed,atom,proton affinity (kcal/mol)
Nc1c[nH+]cc(N)c1,N,233.1
Nc1cncc([NH3+])c1,N,208.3

**Nc1cncc(S)c1**

ion formed,atom,proton affinity (kcal/mol)
Nc1c[nH+]cc(S)c1,N,226.5
[NH3+]c1cncc(S)c1,N,203.0
Nc1cncc([SH2+])c1,S,186.9

**O=Cc1cncc(F)c1**

ion formed,atom,proton affinity (kcal/mol)
O=Cc1c[nH+]cc(F)c1,N,210.5
[OH+]=Cc1cncc(F)c1,O,190.0

**O=Cc1cncc(O)c1**

ion formed,atom,proton affinity (kcal/mol)
O=Cc1c[nH+]cc(O)c1,N,215.9
Oc1cncc(C=[OH+])c1,O,192.0
O=Cc1cncc([OH2+])c1,O,166.0

**OCc1cncc(O)c1**

ion formed,atom,proton affinity (kcal/mol)
OCc1c[nH+]cc(O)c1,N,226.6
Oc1cncc(C[OH2+])c1,O,186.4
OCc1cncc([OH2+])c1,O,174.9

**OCc1cncc(S)c1**

ion formed,atom,proton affinity (kcal/mol)
OCc1c[nH+]cc(S)c1,N,225.2
OCc1cncc([SH2+])c1,S,186.1
[OH2+]Cc1cncc(S)c1,O,184.9

**Sc1cncc(Cl)c1**

ion formed,atom,proton affinity (kcal/mol)
Sc1c[nH+]cc(Cl)c1,N,216.0
[SH2+]c1cncc(Cl)c1,S,178.5

**Sc1cncc(S)c1**

ion formed,atom,proton affinity (kcal/mol)
Sc1c[nH+]cc(S)c1,N,219.9
Sc1cncc([SH2+])c1,S,182.0

**C#Cc1ccncc1O**

ion formed,atom,proton affinity (kcal/mol)
C#Cc1cc[nH+]cc1O,N,222.7
C#Cc1ccncc1[OH2+],O,172.4

**C#Cc1ccncc1S**

ion formed,atom,proton affinity (kcal/mol)
C#Cc1cc[nH+]cc1S,N,221.8
C#Cc1ccncc1[SH2+],S,184.5